# Computed vibrations of C[S@@](=O)C(=O)/C=C\[C@H](O)c1cccs1, C9H10O3S2 (isolated molecules, harmonic)

Harmonic vibrations (cm^-1): 27, 51, 62, 81, 120, 148, 168, 177, 232, 253, 258, 302, 340, 366, 381, 402, 445, 528, 533, 599, 617, 650, 702, 713, 734, 758, 762, 835, 839, 863, 872, 924, 931, 961, 978, 990, 1032, 1063, 1081, 1095, 1112, 1152, 1218, 1267, 1332, 1333, 1339, 1396, 1406, 1456, 1466, 1469, 1503, 1572, 1688, 1772, 3041, 3056, 3161, 3168, 3174, 3179, 3209, 3225, 3255, 3489
Zero-point energy: 110.5 kcal/mol
Entropy at 298.15 K (vibrations below 60 cm^-1 counted as 60): 501.2 J/(mol K)
Rotational constants (GHz): 1.232, 0.311, 0.285